**Enthalpies of isomers of C11H17NO4, calculated (gas phase, 298.15 K, from a machine-learned potential, ±1.1 kJ/mol)**

isomer: ΔH relative to the lowest isomer listed (kJ/mol)
COC(=O)[C@H]1CC[C@@H](C=O)C[C@@H]1NC(C)=O: 5.9
COC(=O)[C@H]1CC[C@H](C=O)C[C@H]1NC(C)=O: 7.0
COC(=O)[C@H]1CC[C@H](C=O)C[C@@H]1NC(C)=O: 1.3
COC(=O)[C@H]1CC[C@@H](C=O)C[C@H]1NC(C)=O: 0.0